Relaxed molecules: computed positions (Å); atoms in the order of the SMILES, hydrogens last

CC(=O)CC=C=COc1ccccc1

Positions:
C1 -1.162 -1.802 0.566
C2 -1.194 -1.387 2.010
O3 -2.221 -1.303 2.646
C4 0.144 -1.018 2.637
C5 0.434 0.425 2.313
C6 1.391 0.818 1.510
C7 2.362 1.221 0.730
O8 2.314 1.339 -0.641
C9 1.109 1.034 -1.246
C10 1.080 -0.033 -2.132
C11 -0.101 -0.330 -2.805
C12 -1.242 0.433 -2.583
C13 -1.198 1.501 -1.691
C14 -0.021 1.810 -1.020
H15 -0.622 -2.746 0.475
H16 -2.172 -1.918 0.187
H17 -0.620 -1.063 -0.025
H18 0.939 -1.648 2.244
H19 0.055 -1.153 3.714
H20 -0.242 1.157 2.746
H21 3.337 1.492 1.104
H22 1.980 -0.611 -2.289
H23 -0.129 -1.158 -3.497
H24 -2.161 0.200 -3.103
H25 -2.082 2.100 -1.521
H26 0.028 2.640 -0.332

Double bonds: C2=O3, C5=C6, C6=C7
Aromatic bonds: C9:C10, C9:C14, C10:C11, C11:C12, C12:C13, C13:C14

Angles: C1–C2–O3 123°, C1–C2–C4 116°, O3–C2–C4 121°, C2–C4–C5 108°, C4–C5–C6 124°, C5–C6–C7 179°, C6–C7–O8 126°, C7–O8–C9 117°, O8–C9–C10 118°, O8–C9–C14 121°, C10–C9–C14 121°, C9–C10–C11 119°, C10–C11–C12 120°, C11–C12–C13 120°, C12–C13–C14 120°, C9–C14–C13 119°

COCOC(=O)/C=C\c1ccc([N+](=O)[O-])cc1

Positions:
C1 1.263 1.173 1.733
O2 1.676 -0.170 1.944
C3 0.782 -0.887 2.708
O4 -0.415 -1.167 1.961
C5 -0.487 -2.381 1.376
O6 0.290 -3.280 1.559
C7 -1.687 -2.499 0.505
C8 -1.975 -1.687 -0.519
C9 -1.142 -0.576 -1.005
C10 -1.751 0.609 -1.430
C11 -0.991 1.673 -1.891
C12 0.386 1.527 -1.938
N13 1.201 2.652 -2.415
O14 2.416 2.518 -2.396
O15 0.615 3.654 -2.795
C16 1.023 0.358 -1.552
C17 0.248 -0.695 -1.087
H18 0.314 1.214 1.198
H19 2.037 1.649 1.137
H20 1.166 1.695 2.688
H21 0.438 -0.317 3.572
H22 1.254 -1.820 2.993
H23 -2.323 -3.343 0.725
H24 -2.895 -1.866 -1.063
H25 -2.828 0.701 -1.387
H26 -1.443 2.598 -2.211
H27 2.096 0.283 -1.616
H28 0.730 -1.618 -0.796

Double bonds: C5=O6, C7=C8, N13=O14
Aromatic bonds: C9:C10, C9:C17, C10:C11, C11:C12, C12:C16, C16:C17

Angles: C1–O2–C3 113°, O2–C3–O4 111°, C3–O4–C5 116°, O4–C5–O6 125°, O4–C5–C7 112°, O6–C5–C7 123°, C5–C7–C8 125°, C7–C8–C9 126°, C8–C9–C10 120°, C8–C9–C17 121°, C10–C9–C17 119°, C9–C10–C11 121°, C10–C11–C12 118°, C11–C12–N13 119°, C11–C12–C16 122°, N13–C12–C16 119°, C12–N13–O14 118°, C12–N13–O15 118°, O14–N13–O15 125°, C12–C16–C17 118°, C9–C17–C16 121°

C7=C8 Z: C5 and C9 on the same side